Proton affinities, calculated (gas phase, 298.15 K, from a machine-learned potential, ±2 kJ/mol)

**CC(=CP(C)C)S(C)=O**

ion formed	atom	proton affinity (kJ/mol)
CC(=C[PH+](C)C)S(C)=O	P	982
CC(=CP(C)C)S(C)=[OH+]	O	914

**CC(=CP(C)C)c1cccs1**

ion formed	atom	proton affinity (kJ/mol)
CC(=C[PH+](C)C)c1cccs1	P	972

**CC(=CS(C)=O)C(N)=O**

ion formed	atom	proton affinity (kJ/mol)
CC(=CS(C)=[OH+])C(N)=O	O	947

**CC(=CS(C)=O)CF**

ion formed	atom	proton affinity (kJ/mol)
CC(=CS(C)=[OH+])CF	O	916

**CC(=CS)c1ccc(N)cc1**

ion formed	atom	proton affinity (kJ/mol)
CC(=CS)c1ccc([NH3+])cc1	N	888
CC(=C[SH2+])c1ccc(N)cc1	S	830

**CC(=C[N+](=O)[O-])S(C)=O**

ion formed	atom	proton affinity (kJ/mol)
CC(=C[N+](=O)[O-])S(C)=[OH+]	O	872

**CC(=Cc1ccc(C#N)cc1)C1CO1**

ion formed	atom	proton affinity (kJ/mol)
CC(=Cc1ccc(C#[NH+])cc1)C1CO1	N	832
CC(=Cc1ccc(C#N)cc1)C1C[OH+]1	O	804